Conformers, calculated (isolated molecules, atoms numbered as in the SMILES, hydrogens last, from a machine-learned potential, ±0.004 eV):

SC1(S)N[C@@H]1NCCO[C@@H]1CC[C@@H]2CCCC[C@@H]2N1:

{"conformer": "1", "shape": "H20-S1-C2-S3 -54°; S1-C2-S3-H21 107°; N4-C5-N6-C7 75°; C5-N6-C7-C8 178°; N6-C7-C8-O9 179°; O9 on C10 equatorial; C14 on C13 axial; C17 on C18 equatorial; C12 on C13 equatorial; N19 on C18 axial", "relative_energy_ev": 0.000}
{"conformer": "2", "shape": "H20-S1-C2-S3 -167°; S1-C2-S3-H21 67°; N4-C5-N6-C7 -169°; C5-N6-C7-C8 -176°; N6-C7-C8-O9 62°; O9 on C10 equatorial; C14 on C13 axial; C17 on C18 equatorial; C12 on C13 equatorial; N19 on C18 axial", "relative_energy_ev": 0.042}
{"conformer": "3", "shape": "H20-S1-C2-S3 66°; S1-C2-S3-H21 52°; N4-C5-N6-C7 78°; C5-N6-C7-C8 -178°; N6-C7-C8-O9 61°; O9 on C10 equatorial; C14 on C13 axial; C17 on C18 equatorial; C12 on C13 equatorial; N19 on C18 axial", "relative_energy_ev": 0.071}
{"conformer": "4", "shape": "H20-S1-C2-S3 -55°; S1-C2-S3-H21 98°; N4-C5-N6-C7 73°; C5-N6-C7-C8 81°; N6-C7-C8-O9 179°; O9 on C10 equatorial; C14 on C13 axial; C17 on C18 equatorial; C12 on C13 equatorial; N19 on C18 axial", "relative_energy_ev": 0.161}
{"conformer": "5", "shape": "H20-S1-C2-S3 -64°; S1-C2-S3-H21 -178°; N4-C5-N6-C7 -157°; C5-N6-C7-C8 -58°; N6-C7-C8-O9 -54°", "relative_energy_ev": 0.265}

SC1(S)N[C@@H]1NCCO[C@@H]1CC[C@@H]2CCCC[C@H]2N1:

{"conformer": "1", "shape": "H20-S1-C2-S3 -157°; S1-C2-S3-H21 40°; N4-C5-N6-C7 87°; C5-N6-C7-C8 69°; N6-C7-C8-O9 57°; O9 on C10 axial; C14 on C13 equatorial; C17 on C18 equatorial; C12 on C13 equatorial; N19 on C18 equatorial", "relative_energy_ev": 0.000}
{"conformer": "2", "shape": "H20-S1-C2-S3 50°; S1-C2-S3-H21 56°; N4-C5-N6-C7 -178°; C5-N6-C7-C8 81°; N6-C7-C8-O9 73°; O9 on C10 axial; C14 on C13 equatorial; C17 on C18 equatorial; C12 on C13 equatorial; N19 on C18 equatorial", "relative_energy_ev": 0.036}
{"conformer": "3", "shape": "H20-S1-C2-S3 -177°; S1-C2-S3-H21 -78°; N4-C5-N6-C7 74°; C5-N6-C7-C8 -171°; N6-C7-C8-O9 57°; O9 on C10 axial; C14 on C13 equatorial; C17 on C18 equatorial; C12 on C13 equatorial; N19 on C18 equatorial", "relative_energy_ev": 0.121}
{"conformer": "4", "shape": "H20-S1-C2-S3 -156°; S1-C2-S3-H21 41°; N4-C5-N6-C7 86°; C5-N6-C7-C8 -178°; N6-C7-C8-O9 -178°; O9 on C10 axial; C14 on C13 equatorial; C17 on C18 equatorial; C12 on C13 equatorial; N19 on C18 equatorial", "relative_energy_ev": 0.170}
{"conformer": "5", "shape": "H20-S1-C2-S3 -58°; S1-C2-S3-H21 -64°; N4-C5-N6-C7 -170°; C5-N6-C7-C8 70°; N6-C7-C8-O9 -69°", "relative_energy_ev": 0.303}

SC1(S)N[C@@H]1NCCO[C@@H]1CC[C@H]2CCCC[C@@H]2N1:

{"conformer": "1", "shape": "H20-S1-C2-S3 -180°; S1-C2-S3-H21 -73°; N4-C5-N6-C7 167°; C5-N6-C7-C8 52°; N6-C7-C8-O9 56°; O9 on C10 equatorial; C14 on C13 equatorial; C17 on C18 equatorial; C12 on C13 equatorial; N19 on C18 equatorial", "relative_energy_ev": 0.000}
{"conformer": "2", "shape": "H20-S1-C2-S3 87°; S1-C2-S3-H21 168°; N4-C5-N6-C7 -151°; C5-N6-C7-C8 -172°; N6-C7-C8-O9 -78°; O9 on C10 equatorial; C14 on C13 equatorial; C17 on C18 equatorial; C12 on C13 equatorial; N19 on C18 equatorial; hydrogen bond N6-H···N19 2.01 Å", "relative_energy_ev": 0.075}
{"conformer": "3", "shape": "H20-S1-C2-S3 61°; S1-C2-S3-H21 51°; N4-C5-N6-C7 -165°; C5-N6-C7-C8 -167°; N6-C7-C8-O9 -172°; O9 on C10 equatorial; C14 on C13 equatorial; C17 on C18 equatorial; C12 on C13 equatorial; N19 on C18 equatorial", "relative_energy_ev": 0.159}
{"conformer": "4", "shape": "H20-S1-C2-S3 -166°; S1-C2-S3-H21 -86°; N4-C5-N6-C7 -159°; C5-N6-C7-C8 -61°; N6-C7-C8-O9 -55°; O9 on C10 equatorial; C14 on C13 equatorial; C17 on C18 equatorial; C12 on C13 equatorial; N19 on C18 equatorial", "relative_energy_ev": 0.188}
{"conformer": "5", "shape": "H20-S1-C2-S3 50°; S1-C2-S3-H21 62°; N4-C5-N6-C7 -168°; C5-N6-C7-C8 -176°; N6-C7-C8-O9 179°; O9 on C10 equatorial; C14 on C13 equatorial; C17 on C18 equatorial; C12 on C13 equatorial; N19 on C18 equatorial", "relative_energy_ev": 0.275}

SC1(S)N[C@@H]1NCCO[C@@H]1CC[C@H]2CCCC[C@H]2N1:

{"conformer": "1", "shape": "H20-S1-C2-S3 -87°; S1-C2-S3-H21 -167°; N4-C5-N6-C7 90°; C5-N6-C7-C8 174°; N6-C7-C8-O9 -59°; O9 on C10 axial; C14 on C13 axial; C17 on C18 equatorial; C12 on C13 equatorial; N19 on C18 axial", "relative_energy_ev": 0.000}
{"conformer": "2", "shape": "H20-S1-C2-S3 -93°; S1-C2-S3-H21 -159°; N4-C5-N6-C7 -165°; C5-N6-C7-C8 163°; N6-C7-C8-O9 -69°; O9 on C10 axial; C14 on C13 axial; C17 on C18 equatorial; C12 on C13 equatorial; N19 on C18 axial", "relative_energy_ev": 0.041}
{"conformer": "3", "shape": "H20-S1-C2-S3 -162°; S1-C2-S3-H21 67°; N4-C5-N6-C7 79°; C5-N6-C7-C8 172°; N6-C7-C8-O9 175°; O9 on C10 axial; C14 on C13 axial; C17 on C18 equatorial; C12 on C13 equatorial; N19 on C18 axial", "relative_energy_ev": 0.062}
{"conformer": "4", "shape": "H20-S1-C2-S3 -177°; S1-C2-S3-H21 -78°; N4-C5-N6-C7 81°; C5-N6-C7-C8 -58°; N6-C7-C8-O9 -53°; O9 on C10 equatorial; C14 on C13 equatorial; C17 on C18 axial; C12 on C13 axial; N19 on C18 equatorial", "relative_energy_ev": 0.141}
{"conformer": "5", "shape": "H20-S1-C2-S3 86°; S1-C2-S3-H21 -69°; N4-C5-N6-C7 -173°; C5-N6-C7-C8 85°; N6-C7-C8-O9 -72°; O9 on C10 equatorial; C14 on C13 equatorial; C17 on C18 axial; C12 on C13 axial; N19 on C18 equatorial", "relative_energy_ev": 0.263}